## Vibrations, calculated (gas phase, harmonic)

### C=C(C)[C@@H](C=O)CO, C6H10O2

Frequencies (harmonic, cm-1): 49, 82, 141, 178, 205, 226, 261, 354, 409, 494, 516, 533, 642, 728, 825, 887, 928, 937, 999, 1034, 1057, 1080, 1092, 1135, 1223, 1248, 1310, 1343, 1394, 1415, 1423, 1433, 1455, 1490, 1502, 1510, 1699, 1764, 2939, 3030, 3033, 3042, 3093, 3109, 3133, 3145, 3235, 3815
Zero-point energy: 95.2 kcal/mol
Entropy at 298.15 K (vibrations below 60 cm^-1 counted as 60): 391.7 J/(mol K)
Rotational constants (GHz): 2.961, 1.426, 1.247

### C=C(C)C[C@@H](C=O)C(=C)C, C9H14O

Frequencies (harmonic, cm-1): 52, 68, 72, 98, 134, 184, 194, 216, 259, 266, 390, 398, 432, 470, 514, 561, 666, 706, 731, 769, 856, 894, 914, 920, 936, 990, 1002, 1024, 1027, 1061, 1076, 1080, 1124, 1203, 1268, 1293, 1314, 1340, 1370, 1412, 1415, 1417, 1451, 1454, 1478, 1489, 1493, 1501, 1506, 1699, 1706, 1776, 2922, 3024, 3028, 3032, 3041, 3088, 3096, 3102, 3127, 3132, 3140, 3140, 3228, 3230
Zero-point energy: 130.1 kcal/mol
Entropy at 298.15 K (vibrations below 60 cm^-1 counted as 60): 447.7 J/(mol K)
Rotational constants (GHz): 1.558, 1.007, 0.837

### C=C(C)C[C@@H](C=O)C1CCC1, C10H16O

Frequencies (harmonic, cm-1): 55, 69, 75, 83, 106, 149, 186, 205, 275, 303, 316, 381, 423, 456, 486, 588, 642, 697, 781, 786, 864, 881, 908, 927, 939, 954, 967, 985, 998, 1022, 1048, 1052, 1088, 1128, 1132, 1163, 1206, 1223, 1239, 1258, 1262, 1264, 1275, 1291, 1302, 1337, 1386, 1404, 1416, 1417, 1459, 1475, 1483, 1490, 1491, 1504, 1518, 1707, 1776, 2887, 2998, 3027, 3029, 3037, 3053, 3063, 3066, 3071, 3086, 3116, 3123, 3129, 3136, 3152, 3240
Zero-point energy: 149.4 kcal/mol
Entropy at 298.15 K (vibrations below 60 cm^-1 counted as 60): 459.8 J/(mol K)
Rotational constants (GHz): 1.744, 0.651, 0.513

### C=C(C)C[C@@H](C=O)c1ccc(C)cc1, C13H16O

Frequencies (harmonic, cm-1): 18, 21, 41, 49, 61, 108, 133, 174, 196, 210, 244, 310, 370, 377, 394, 414, 433, 513, 518, 555, 645, 677, 697, 730, 740, 821, 830, 853, 854, 895, 914, 959, 973, 985, 1000, 1005, 1014, 1040, 1050, 1065, 1069, 1108, 1131, 1193, 1205, 1219, 1244, 1271, 1299, 1326, 1336, 1356, 1370, 1415, 1416, 1418, 1445, 1452, 1479, 1492, 1497, 1501, 1502, 1554, 1623, 1664, 1706, 1774, 2929, 3023, 3028, 3039, 3041, 3083, 3099, 3106, 3127, 3128, 3142, 3163, 3165, 3180, 3183, 3231
Zero-point energy: 159.6 kcal/mol
Entropy at 298.15 K (vibrations below 60 cm^-1 counted as 60): 512.1 J/(mol K)
Rotational constants (GHz): 0.946, 0.472, 0.378